Reaction enthalpies from bond strengths, computed (isolated molecules, 298.15 K, bond dissociation enthalpies in kcal/mol, ±0.6 kcal/mol):

CC(Cc1ccccc1)O[N+](=O)[O-] + hydrogen fluoride, F -> fluorobenzene, Fc1ccccc1 + CC(C)O[N+](=O)[O-]
Broken: C-C in CC(Cc1ccccc1)O[N+](=O)[O-] 104.1, F-H in hydrogen fluoride, F 136.3
Formed: C-F in fluorobenzene, Fc1ccccc1 126.6, C-H in CC(C)O[N+](=O)[O-] 102.8
ΔH = 240.4 - 229.4 = 11.0 kcal/mol

ON=CCCc1ccccc1 + ammonia, N -> aniline, Nc1ccccc1 + CCC=NO
Broken: C-C in ON=CCCc1ccccc1 102.9, N-H in ammonia, N 107.2
Formed: C-N in aniline, Nc1ccccc1 103.9, C-H in CCC=NO 101.8
ΔH = 210.1 - 205.7 = 4.4 kcal/mol